Bonds broken and formed, computed (isolated molecules, 298.15 K, bond dissociation enthalpies in kJ/mol, ±3 kJ/mol)

NC(C(=O)NCC(=O)O)C(F)(F)F + chlorine (ClCl) -> hydrogen chloride (Cl) + NC(C(=O)NC(Cl)C(=O)O)C(F)(F)F: ΔH -103 kJ/mol
  broken: H-C in NC(C(=O)NCC(=O)O)C(F)(F)F 353, Cl-Cl in chlorine (ClCl) 242
  formed: H-Cl in hydrogen chloride (Cl) 431, C-Cl in NC(C(=O)NC(Cl)C(=O)O)C(F)(F)F 267